One bond to hydrogen stretched or pressed: computed positions (Å) and forces (eV/Å, ±0.009); atoms in the order of the SMILES, hydrogens last

molecule                       bond    relaxed length (Å)  length (Å)  force on H, away from its neighbour (eV/Å)  energy above the relaxed shape (eV)
C#C/C=C/CO[C@H](C=C)OC(C)=O    C7–H19  1.09                0.96        6.43                                        0.37
C=CC/C=C\CN=[N+]=[N-]          C4–H15  1.08                0.95        6.57                                        0.38
CC(=O)NC1=C[C@H](Cc2ccccc2)C1  C8–H22  1.09                1.42        -4.35                                       0.96
NCC(=S)OCc1cccs1               C2–H15  1.10                0.96        6.37                                        0.37

# C#C/C=C/CO[C@H](C=C)OC(C)=O

atom x y z Fx Fy Fz
C1 3.53 -2.67 -0.97 0.02 -0.01 -0.02
C2 2.64 -2.27 -0.26 -0.02 0.01 0.02
C3 1.61 -1.77 0.59 -0.03 0.00 0.00
C4 0.30 -1.92 0.32 0.03 -0.02 -0.02
C5 -0.78 -1.41 1.22 0.03 0.03 0.00
O6 -1.78 -0.69 0.52 -0.10 -0.14 -0.05
C7 -1.51 0.66 0.33 -1.99 -2.51 -5.19
C8 -2.74 1.32 -0.18 -0.05 -0.05 -0.07
C9 -3.28 2.38 0.41 0.04 -0.03 0.01
O10 -0.49 0.82 -0.67 0.05 -0.01 -0.15
C11 0.74 1.20 -0.25 -0.01 -0.01 -0.05
C12 1.70 1.25 -1.41 0.00 0.02 0.05
O13 1.03 1.42 0.89 -0.07 0.00 0.04
H14 4.31 -3.03 -1.59 0.00 0.00 0.00
H15 1.92 -1.22 1.47 0.00 -0.01 -0.01
H16 -0.02 -2.44 -0.57 0.00 0.01 0.01
H17 -1.30 -2.25 1.68 -0.01 -0.01 0.01
H18 -0.35 -0.80 2.02 0.02 0.00 0.02
H19 -1.19 1.07 1.14 2.13 2.70 5.43
H20 -3.18 0.88 -1.07 0.00 0.01 0.00
H21 -2.83 2.81 1.30 0.00 0.01 0.01
H22 -4.17 2.85 0.03 -0.02 0.01 -0.01
H23 2.58 1.81 -1.12 -0.01 -0.01 -0.01
H24 1.22 1.70 -2.27 0.00 0.01 -0.02
H25 1.98 0.24 -1.66 0.00 -0.02 0.00

# C=CC/C=C\CN=[N+]=[N-]

atom x y z Fx Fy Fz
C1 -0.59 -1.86 -2.44 0.01 0.02 0.03
C2 -0.42 -0.84 -1.60 -0.01 -0.05 -0.01
C3 -0.62 -0.93 -0.11 -0.09 0.07 0.03
C4 0.67 -0.72 0.62 -4.55 4.17 1.43
C5 0.96 0.24 1.50 -0.11 0.09 0.01
C6 0.04 1.34 1.93 0.02 0.00 0.03
N7 0.40 2.64 1.30 0.01 0.00 0.01
N8 0.40 2.59 0.07 -0.01 0.00 0.04
N9 0.44 2.64 -1.06 0.00 0.00 -0.05
H10 -0.91 -2.84 -2.08 0.00 0.01 -0.01
H11 -0.43 -1.75 -3.50 0.00 -0.01 -0.01
H12 -0.10 0.12 -1.99 0.01 0.01 0.00
H13 -1.37 -0.20 0.20 -0.03 0.00 -0.01
H14 -1.01 -1.92 0.13 0.00 -0.01 0.00
H15 1.36 -1.34 0.41 4.74 -4.31 -1.46
H16 1.96 0.28 1.92 0.00 -0.01 -0.01
H17 -1.00 1.11 1.72 0.00 0.00 -0.01
H18 0.13 1.53 3.00 0.00 0.01 -0.01

# CC(=O)NC1=C[C@H](Cc2ccccc2)C1

atom x y z Fx Fy Fz
C1 -0.30 -5.48 -1.04 0.05 0.00 0.01
C2 -0.77 -4.22 -0.36 0.00 0.02 0.00
O3 -1.84 -4.13 0.20 0.01 0.00 0.00
N4 0.09 -3.15 -0.44 -0.02 0.02 0.00
C5 -0.18 -1.90 0.09 0.01 -0.04 0.02
C6 -1.20 -1.34 0.76 0.00 0.00 0.04
C7 -0.49 0.00 0.86 -0.11 -0.11 -0.43
C8 -1.15 1.18 0.16 -0.69 -0.95 -3.14
C9 -0.26 2.39 0.15 -0.06 -0.10 -0.37
C10 -0.08 3.15 1.31 -0.06 -0.04 0.06
C11 0.77 4.24 1.32 0.02 0.01 0.00
C12 1.47 4.60 0.17 0.02 0.04 0.01
C13 1.30 3.86 -0.99 -0.03 -0.05 0.01
C14 0.44 2.76 -1.00 0.09 0.06 -0.03
C15 0.69 -0.67 0.08 0.05 0.01 0.00
H16 -0.63 -6.33 -0.46 0.00 -0.01 0.01
H17 0.78 -5.51 -1.16 -0.03 0.00 0.01
H18 -0.76 -5.53 -2.02 -0.02 0.00 -0.03
H19 0.97 -3.28 -0.91 0.00 0.00 0.00
H20 -2.16 -1.70 1.10 0.01 0.01 -0.01
H21 -0.21 0.28 1.87 -0.03 0.08 0.01
H22 -1.48 0.80 -1.17 0.98 1.14 4.08
H23 -2.09 1.41 0.67 -0.09 -0.07 -0.28
H24 -0.62 2.88 2.20 0.00 0.01 0.00
H25 0.90 4.82 2.23 -0.01 -0.02 -0.02
H26 2.14 5.45 0.18 -0.01 -0.01 0.00
H27 1.83 4.13 -1.89 0.00 0.00 0.00
H28 0.30 2.19 -1.91 -0.03 0.00 0.03
H29 0.88 -0.23 -0.90 -0.02 0.00 0.02
H30 1.62 -0.75 0.63 -0.01 -0.01 0.00

# NCC(=S)OCc1cccs1

atom x y z Fx Fy Fz
N1 2.00 1.78 1.29 0.01 -0.08 0.05
C2 2.09 2.05 -0.14 2.11 -5.60 0.99
C3 1.28 1.07 -0.95 0.06 -0.16 -0.01
S4 1.91 -0.20 -1.75 -0.01 -0.01 -0.01
O5 -0.02 1.39 -0.85 0.00 0.04 0.02
C6 -1.01 0.46 -1.34 -0.01 0.00 -0.02
C7 -1.30 -0.59 -0.33 -0.01 -0.01 0.00
C8 -0.98 -1.92 -0.38 -0.01 0.04 0.01
C9 -1.40 -2.64 0.77 0.00 -0.05 0.00
C10 -2.03 -1.83 1.68 0.01 0.01 -0.01
S11 -2.11 -0.21 1.14 0.00 0.00 -0.01
H12 2.34 0.85 1.48 -0.01 0.00 0.02
H13 1.03 1.81 1.59 0.02 0.00 0.00
H14 3.13 2.00 -0.45 0.01 -0.08 0.02
H15 1.76 2.94 -0.30 -2.19 5.89 -1.07
H16 -1.87 1.08 -1.54 0.02 -0.01 0.01
H17 -0.65 0.00 -2.26 -0.01 0.01 0.01
H18 -0.45 -2.36 -1.21 0.01 -0.01 -0.01
H19 -1.24 -3.69 0.92 0.00 0.02 0.00
H20 -2.44 -2.11 2.64 -0.01 0.00 0.01